**Molecules in contact, calculated (gas phase, best geometry found, against the relaxed molecules far apart, ±0.1 kcal/mol)**

pair: interaction energy (kcal/mol)
C[SiH2]C with Fc1ccccc1 (fluorobenzene): -2.9
CC[C@@H](Cl)Br with CSC (dimethyl sulfide): -4.8
C=C(C)P(C)C with Clc1ccccc1 (chlorobenzene): -4.8
C[C@@H](Br)CCN with Nc1ccccc1 (aniline): -5.9
C[C@@H](Br)CC=O with CNC(C)=O (N-methylacetamide): -7.5
[Br-] (bromide) with CC(C)=O (acetone): -12.5